Computed bond dissociation enthalpy by substituent (isolated molecules, 298.15 K, ±0.4 kcal/mol)

substituent: molecule | product | bond dissociation enthalpy (kcal/mol)
isopropenyl: C=C(C)CC(Br)P(C)C | C=C(C)[CH]C(Br)P(C)C + [H] | 86.0
4-pyridyl: CP(C)C(Br)Cc1ccncc1 | CP(C)C(Br)[CH]c1ccncc1 + [H] | 88.6
dihydroxyboryl: CP(C)C(Br)CB(O)O | CP(C)C(Br)[CH]B(O)O + [H] | 94.1
methyl: CCC(Br)P(C)C | C[CH]C(Br)P(C)C + [H] | 95.5
fluoro: CP(C)C(Br)CF | CP(C)C(Br)[CH]F + [H] | 96.4
H: CC(Br)P(C)C | [CH2]C(Br)P(C)C + [H] | 99.6
difluoromethyl: CP(C)C(Br)CC(F)F | CP(C)C(Br)[CH]C(F)F + [H] | 99.8